A relaxed molecule, calculated positions (Å). Atoms in no particular order

atom x y z
H1 3.430 1.593 -2.323
C2 -3.700 -2.001 -0.232
H3 -3.863 -1.647 -1.245
H4 2.529 1.672 1.849
O5 -2.268 0.724 0.812
H6 4.586 -1.284 -0.527
O7 -4.031 -1.250 2.230
H8 4.018 0.731 1.848
C9 -3.651 0.713 0.530
H10 0.648 0.158 -1.717
H11 0.138 0.750 1.235
H12 -4.139 1.412 1.206
H13 3.192 2.719 -0.987
H14 -3.856 0.953 -0.510
S15 -4.419 -0.865 0.908
O16 -5.801 -0.686 0.574
C17 3.511 -1.269 -0.712
O18 -1.847 0.269 -1.358
C19 2.963 0.711 1.568
H20 -4.219 -2.941 -0.057
H21 4.669 1.758 -1.080
C22 3.592 1.740 -1.254
C23 -1.444 0.492 -0.245
H24 -2.641 -2.108 -0.018
C25 -0.032 0.549 0.185
H26 2.479 -0.065 2.161
H27 3.059 -2.072 -0.128
H28 3.353 -1.492 -1.768
C29 0.961 0.351 -0.692
Si30 2.782 0.387 -0.258

Bonds of each atom but hydrogen, with their lengths:
C2: H3 1.085, S15 1.763, H20 1.088, H24 1.086
O5: C9 1.412, C23 1.360
O7: S15 1.431
C9: O5 1.412, H12 1.088, H14 1.087, S15 1.795
S15: C2 1.763, O7 1.431, C9 1.795, O16 1.433
O16: S15 1.433
C17: H6 1.091, H27 1.091, H28 1.091, Si30 1.865
O18: C23 1.205
C19: H4 1.091, H8 1.092, H26 1.090, Si30 1.863
C22: H1 1.091, H13 1.091, H21 1.091, Si30 1.865
C23: O5 1.360, O18 1.205, C25 1.477
C25: H11 1.082, C23 1.477, C29 1.340
C29: H10 1.089, C25 1.340, Si30 1.872
Si30: C17 1.865, C19 1.863, C22 1.865, C29 1.872

Double bonds: O7=S15, S15=O16, O18=C23, C25=C29

C29=C25 E: Si30 and C23 on opposite sides

SMILES: C[Si](C)(C)/C=C/C(=O)OCS(C)(=O)=O

Atoms in the order of the SMILES: C17, Si30, C19, C22, C29, C25, C23, O18, O5, C9, S15, C2, O16, O7